**Bond lengths and angles, computed (isolated molecules, atoms numbered as in the SMILES, hydrogens last)**

CP(C)[C@H](O)/C=C\C(=O)CC#N:

{"bond": "C1-P2", "length_angstrom": 1.834}
{"bond": "P2-C3", "length_angstrom": 1.833}
{"bond": "P2-C4", "length_angstrom": 1.893}
{"bond": "C4-O5", "length_angstrom": 1.398}
{"bond": "C4-C6", "length_angstrom": 1.488}
{"bond": "C6=C7", "length_angstrom": 1.348}
{"bond": "C7-C8", "length_angstrom": 1.466}
{"bond": "C8=O9", "length_angstrom": 1.219}
{"bond": "C8-C10", "length_angstrom": 1.530}
{"bond": "C10-C11", "length_angstrom": 1.459}
{"bond": "C11#N12", "length_angstrom": 1.156}

{"angle": "C1-P2-C3", "value_degrees": 99.6}
{"angle": "C1-P2-C4", "value_degrees": 99.0}
{"angle": "C3-P2-C4", "value_degrees": 97.2}
{"angle": "P2-C4-O5", "value_degrees": 115.8}
{"angle": "P2-C4-C6", "value_degrees": 106.3}
{"angle": "O5-C4-C6", "value_degrees": 117.7}
{"angle": "C4-C6-C7", "value_degrees": 132.6}
{"angle": "C6-C7-C8", "value_degrees": 128.5}
{"angle": "C7-C8-O9", "value_degrees": 126.1}
{"angle": "C7-C8-C10", "value_degrees": 116.4}
{"angle": "O9-C8-C10", "value_degrees": 117.3}
{"angle": "C8-C10-C11", "value_degrees": 114.1}
{"angle": "C10-C11-N12", "value_degrees": 179.0}

CP(C)[C@H](O)/C=C/C(=O)c1ccc(N)cc1:

{"bond": "C1-P2", "length_angstrom": 1.835}
{"bond": "P2-C3", "length_angstrom": 1.832}
{"bond": "P2-C4", "length_angstrom": 1.877}
{"bond": "C4-O5", "length_angstrom": 1.420}
{"bond": "C4-C6", "length_angstrom": 1.480}
{"bond": "C6=C7", "length_angstrom": 1.336}
{"bond": "C7-C8", "length_angstrom": 1.485}
{"bond": "C8=O9", "length_angstrom": 1.223}
{"bond": "C8-C10", "length_angstrom": 1.484}
{"bond": "C10:C11", "length_angstrom": 1.399}
{"bond": "C11:C12", "length_angstrom": 1.381}
{"bond": "C12:C13", "length_angstrom": 1.401}
{"bond": "C13-N14", "length_angstrom": 1.387}
{"bond": "C13:C15", "length_angstrom": 1.397}
{"bond": "C15:C16", "length_angstrom": 1.386}
{"bond": "C16:C10", "length_angstrom": 1.396}

{"angle": "C1-P2-C3", "value_degrees": 100.8}
{"angle": "C1-P2-C4", "value_degrees": 100.4}
{"angle": "C3-P2-C4", "value_degrees": 101.1}
{"angle": "P2-C4-O5", "value_degrees": 108.8}
{"angle": "P2-C4-C6", "value_degrees": 113.4}
{"angle": "O5-C4-C6", "value_degrees": 109.6}
{"angle": "C4-C6-C7", "value_degrees": 125.0}
{"angle": "C6-C7-C8", "value_degrees": 119.6}
{"angle": "C7-C8-O9", "value_degrees": 120.8}
{"angle": "C7-C8-C10", "value_degrees": 118.6}
{"angle": "O9-C8-C10", "value_degrees": 120.5}
{"angle": "C8-C10-C11", "value_degrees": 118.4}
{"angle": "C8-C10-C16", "value_degrees": 123.3}
{"angle": "C11-C10-C16", "value_degrees": 118.3}

CP(C)[C@H](O)/C=C/C(=O)c1ccco1:

{"bond": "C1-P2", "length_angstrom": 1.835}
{"bond": "P2-C3", "length_angstrom": 1.832}
{"bond": "P2-C4", "length_angstrom": 1.877}
{"bond": "C4-O5", "length_angstrom": 1.419}
{"bond": "C4-C6", "length_angstrom": 1.479}
{"bond": "C6=C7", "length_angstrom": 1.337}
{"bond": "C7-C8", "length_angstrom": 1.480}
{"bond": "C8=O9", "length_angstrom": 1.221}
{"bond": "C8-C10", "length_angstrom": 1.467}
{"bond": "C10:C11", "length_angstrom": 1.363}
{"bond": "C11:C12", "length_angstrom": 1.423}
{"bond": "C12:C13", "length_angstrom": 1.360}
{"bond": "C13:O14", "length_angstrom": 1.352}
{"bond": "O14:C10", "length_angstrom": 1.367}

{"angle": "C1-P2-C3", "value_degrees": 100.8}
{"angle": "C1-P2-C4", "value_degrees": 100.7}
{"angle": "C3-P2-C4", "value_degrees": 101.0}
{"angle": "P2-C4-O5", "value_degrees": 108.6}
{"angle": "P2-C4-C6", "value_degrees": 113.6}
{"angle": "O5-C4-C6", "value_degrees": 109.6}
{"angle": "C4-C6-C7", "value_degrees": 125.1}
{"angle": "C6-C7-C8", "value_degrees": 119.3}
{"angle": "C7-C8-O9", "value_degrees": 123.3}
{"angle": "C7-C8-C10", "value_degrees": 117.4}
{"angle": "O9-C8-C10", "value_degrees": 119.3}
{"angle": "C8-C10-C11", "value_degrees": 131.0}
{"angle": "C8-C10-O14", "value_degrees": 118.9}
{"angle": "C11-C10-O14", "value_degrees": 110.1}

CP(C)[C@H](O)/C=C\C(=O)c1ccco1:

{"bond": "C1-P2", "length_angstrom": 1.834}
{"bond": "P2-C3", "length_angstrom": 1.834}
{"bond": "P2-C4", "length_angstrom": 1.892}
{"bond": "C4-O5", "length_angstrom": 1.398}
{"bond": "C4-C6", "length_angstrom": 1.492}
{"bond": "C6=C7", "length_angstrom": 1.346}
{"bond": "C7-C8", "length_angstrom": 1.473}
{"bond": "C8=O9", "length_angstrom": 1.226}
{"bond": "C8-C10", "length_angstrom": 1.466}
{"bond": "C10:C11", "length_angstrom": 1.368}
{"bond": "C11:C12", "length_angstrom": 1.422}
{"bond": "C12:C13", "length_angstrom": 1.360}
{"bond": "C13:O14", "length_angstrom": 1.348}
{"bond": "O14:C10", "length_angstrom": 1.359}

{"angle": "C1-P2-C3", "value_degrees": 99.5}
{"angle": "C1-P2-C4", "value_degrees": 99.4}
{"angle": "C3-P2-C4", "value_degrees": 97.2}
{"angle": "P2-C4-O5", "value_degrees": 115.7}
{"angle": "P2-C4-C6", "value_degrees": 106.7}
{"angle": "O5-C4-C6", "value_degrees": 117.4}
{"angle": "C4-C6-C7", "value_degrees": 132.4}
{"angle": "C6-C7-C8", "value_degrees": 128.4}
{"angle": "C7-C8-O9", "value_degrees": 124.8}
{"angle": "C7-C8-C10", "value_degrees": 115.6}
{"angle": "O9-C8-C10", "value_degrees": 119.6}
{"angle": "C8-C10-C11", "value_degrees": 133.6}
{"angle": "C8-C10-O14", "value_degrees": 116.5}
{"angle": "C11-C10-O14", "value_degrees": 109.9}

CP(C)[C@H](O)/C=C\C=O:

{"bond": "C1-P2", "length_angstrom": 1.837}
{"bond": "P2-C3", "length_angstrom": 1.829}
{"bond": "P2-C4", "length_angstrom": 1.880}
{"bond": "C4-O5", "length_angstrom": 1.428}
{"bond": "C4-C6", "length_angstrom": 1.479}
{"bond": "C6=C7", "length_angstrom": 1.345}
{"bond": "C7-C8", "length_angstrom": 1.470}
{"bond": "C8=O9", "length_angstrom": 1.215}

{"angle": "C1-P2-C3", "value_degrees": 100.1}
{"angle": "C1-P2-C4", "value_degrees": 100.9}
{"angle": "C3-P2-C4", "value_degrees": 102.6}
{"angle": "P2-C4-O5", "value_degrees": 107.4}
{"angle": "P2-C4-C6", "value_degrees": 113.1}
{"angle": "O5-C4-C6", "value_degrees": 106.6}
{"angle": "C4-C6-C7", "value_degrees": 127.6}
{"angle": "C6-C7-C8", "value_degrees": 125.4}
{"angle": "C7-C8-O9", "value_degrees": 125.6}

CS(=O)(=O)C(=O)/C=C\[C@H](O)B(O)O:

{"bond": "C1-S2", "length_angstrom": 1.761}
{"bond": "S2=O3", "length_angstrom": 1.432}
{"bond": "S2=O4", "length_angstrom": 1.434}
{"bond": "S2-C5", "length_angstrom": 1.831}
{"bond": "C5=O6", "length_angstrom": 1.215}
{"bond": "C5-C7", "length_angstrom": 1.452}
{"bond": "C7=C8", "length_angstrom": 1.347}
{"bond": "C8-C9", "length_angstrom": 1.495}
{"bond": "C9-O10", "length_angstrom": 1.423}
{"bond": "C9-B11", "length_angstrom": 1.599}
{"bond": "B11-O12", "length_angstrom": 1.348}
{"bond": "B11-O13", "length_angstrom": 1.361}

{"angle": "C1-S2-O3", "value_degrees": 109.3}
{"angle": "C1-S2-O4", "value_degrees": 109.4}
{"angle": "C1-S2-C5", "value_degrees": 102.6}
{"angle": "O3-S2-O4", "value_degrees": 120.4}
{"angle": "O3-S2-C5", "value_degrees": 107.4}
{"angle": "O4-S2-C5", "value_degrees": 106.3}
{"angle": "S2-C5-O6", "value_degrees": 118.3}
{"angle": "S2-C5-C7", "value_degrees": 113.5}
{"angle": "O6-C5-C7", "value_degrees": 128.2}
{"angle": "C5-C7-C8", "value_degrees": 123.2}
{"angle": "C7-C8-C9", "value_degrees": 129.0}
{"angle": "C8-C9-O10", "value_degrees": 108.4}
{"angle": "C8-C9-B11", "value_degrees": 111.3}
{"angle": "O10-C9-B11", "value_degrees": 112.2}